Calculated acidities (isolated molecules, 298.15 K, from a machine-learned potential, ±0.019 eV)

CC#CC(C)N

ion formed	atom	deprotonation enthalpy (eV)
CC#CC(C)[NH-]	N	17.030

CC#CC(N)CSC

ion formed	atom	deprotonation enthalpy (eV)
CC#CC([NH-])CSC	N	16.706